Computed conformers (gas phase, atoms numbered as in the SMILES, hydrogens last, ±0.4 kJ/mol):

**C[C@@]12CSCC[C@@H]1CCN(C(=O)N[C@@H]1C[C@@H]3CCCC[C@H]3N1)C2**

| conformer | shape | relative energy (kJ/mol) |
| --- | --- | --- |
| 1 | C9-N10-C11-O12 3°; N10-C11-N13-C14 -173°; C11-N13-C14-C15 179°; C1 on C2 axial; C23 on C2 equatorial; C8 on C7 axial; C15 on C16 equatorial; N22 on C21 equatorial | 0.0 |
| 2 | C9-N10-C11-O12 4°; N10-C11-N13-C14 -170°; C11-N13-C14-C15 55°; C1 on C2 axial; C23 on C2 equatorial; C8 on C7 axial; C15 on C16 equatorial; N22 on C21 equatorial | 9.0 |
| 3 | C9-N10-C11-O12 4°; N10-C11-N13-C14 -174°; C11-N13-C14-C15 -71°; C1 on C2 axial; C23 on C2 equatorial; C8 on C7 axial; C15 on C16 equatorial; N22 on C21 equatorial | 9.1 |
| 4 | C9-N10-C11-O12 -2°; N10-C11-N13-C14 170°; C11-N13-C14-C15 -78°; C1 on C2 equatorial; C23 on C2 axial; C8 on C7 equatorial; C15 on C16 equatorial; N22 on C21 equatorial | 10.5 |
| 5 | C9-N10-C11-O12 -3°; N10-C11-N13-C14 169°; C11-N13-C14-C15 -86°; C1 on C2 equatorial; C23 on C2 axial; C8 on C7 equatorial; C15 on C16 equatorial; N22 on C21 equatorial | 10.9 |

**C[C@@]12CSCC[C@H]1CCN(C(=O)N[C@@H]1C[C@H]3CCCC[C@H]3N1)C2**

| conformer | shape | relative energy (kJ/mol) |
| --- | --- | --- |
| 1 | C9-N10-C11-O12 -12°; N10-C11-N13-C14 -175°; C11-N13-C14-C15 171°; C1 on C2 axial; C23 on C2 equatorial; C8 on C7 equatorial; C15 on C16 axial; N22 on C21 equatorial; hydrogen bond N22-H···O12 2.29 Å | 0.0 |
| 2 | C9-N10-C11-O12 -157°; N10-C11-N13-C14 168°; C11-N13-C14-C15 180°; C1 on C2 axial; C23 on C2 equatorial; C8 on C7 equatorial; C15 on C16 axial; N22 on C21 equatorial; hydrogen bond N22-H···O12 2.28 Å | 4.2 |
| 3 | C9-N10-C11-O12 164°; N10-C11-N13-C14 -171°; C11-N13-C14-C15 -79° | 10.6 |
| 4 | C9-N10-C11-O12 164°; N10-C11-N13-C14 -169°; C11-N13-C14-C15 -83° | 13.5 |
| 5 | C9-N10-C11-O12 162°; N10-C11-N13-C14 -169°; C11-N13-C14-C15 -85° | 13.5 |

**C[C@@]12CSCC[C@H]1CCN(C(=O)N[C@H]1C[C@@H]3CCCC[C@@H]3N1)C2**

| conformer | shape | relative energy (kJ/mol) |
| --- | --- | --- |
| 1 | C9-N10-C11-O12 -3°; N10-C11-N13-C14 174°; C11-N13-C14-C15 -178°; C1 on C2 axial; C23 on C2 equatorial; C8 on C7 equatorial; C15 on C16 axial; N22 on C21 equatorial | 0.0 |
| 2 | C9-N10-C11-O12 -3°; N10-C11-N13-C14 172°; C11-N13-C14-C15 75° | 2.6 |
| 3 | C9-N10-C11-O12 -159°; N10-C11-N13-C14 168°; C11-N13-C14-C15 81° | 6.0 |
| 4 | C9-N10-C11-O12 -156°; N10-C11-N13-C14 169°; C11-N13-C14-C15 81° | 6.1 |
| 5 | C9-N10-C11-O12 -158°; N10-C11-N13-C14 170°; C11-N13-C14-C15 72° | 18.6 |